**Bond strengths (computed, gas phase, 298.15 K, some bonds left out, from a machine-learned potential, ±1.9 kJ/mol)**

O=CC1CCC(=O)N1

| bond | radicals formed | bond dissociation enthalpy (kJ/mol) |
| --- | --- | --- |
| N-H | O=CC1CCC(=O)[N]1 + hydrogen atom ([H]) | 452.4 |
| C-H | O=CC1[CH]CC(=O)N1 + hydrogen atom ([H]) | 408.5 |
| C-H | O=CC1C[CH]C(=O)N1 + hydrogen atom ([H]) | 400.5 |
| C-H | O=[C]C1CCC(=O)N1 + hydrogen atom ([H]) | 374.3 |
| C-H | O=C[C]1CCC(=O)N1 + hydrogen atom ([H]) | 319.9 |
| C-C | formyl radical ([CH]=O) + O=C1CC[CH]N1 | 316.6 |

COC(C)(O)B(O)O

| bond | radicals formed | bond dissociation enthalpy (kJ/mol) |
| --- | --- | --- |
| B-O | COC(C)(O)[B]O + hydroxyl radical ([OH]) | 632.6 |
| O-H | COC(C)(O)B([O])O + hydrogen atom ([H]) | 461.4 |
| C-H | [CH2]C(O)(OC)B(O)O + hydrogen atom ([H]) | 427.8 |
| O-H | COC(C)([O])B(O)O + hydrogen atom ([H]) | 414.4 |
| C-B | CO[C](C)O + O[B]O | 404.6 |
| C-H | [CH2]OC(C)(O)B(O)O + hydrogen atom ([H]) | 404.5 |
| C-O | CO[C](C)B(O)O + hydroxyl radical ([OH]) | 369.6 |
| C-O | methoxy radical (C[O]) + C[C](O)B(O)O | 321.4 |
| C-O | methyl radical ([CH3]) + CC([O])(O)B(O)O | 319.8 |
| C-C | CO[C](O)B(O)O + methyl radical ([CH3]) | 317.1 |

Cn1cnc(C(=O)O)n1

| bond | radicals formed | bond dissociation enthalpy (kJ/mol) |
| --- | --- | --- |
| C-H | Cn1[c]nc(C(=O)O)n1 + hydrogen atom ([H]) | 499.1 |
| O-H | Cn1cnc(C([O])=O)n1 + hydrogen atom ([H]) | 462.3 |
| C-O | Cn1cnc([C]=O)n1 + hydroxyl radical ([OH]) | 459.2 |
| C-C | Cn1cn[c]n1 + O=[C]O | 456.0 |
| C-N | methyl radical ([CH3]) + O=C(O)C1=N[N]C=N1 | 416.2 |
| C-H | [CH2]n1cnc(C(=O)O)n1 + hydrogen atom ([H]) | 403.4 |

C=CN(Cl)C(=O)O

| bond | radicals formed | bond dissociation enthalpy (kJ/mol) |
| --- | --- | --- |
| C-H | [CH]=CN(Cl)C(=O)O + hydrogen atom ([H]) | 475.4 |
| C-H | C=[C]N(Cl)C(=O)O + hydrogen atom ([H]) | 462.4 |
| O-H | C=CN(Cl)C([O])=O + hydrogen atom ([H]) | 459.0 |
| C-O | C=CN(Cl)[C]=O + hydroxyl radical ([OH]) | 437.4 |
| C-N | vinyl radical ([CH]=C) + O=C(O)[N]Cl | 399.5 |
| C-N | C=C[N]Cl + O=[C]O | 301.0 |
| Cl-N | C=C[N]C(=O)O + chlorine atom ([Cl]) | 195.5 |

CC(=O)OC=CON=O

| bond | radicals formed | bond dissociation enthalpy (kJ/mol) |
| --- | --- | --- |
| C-H | CC(=O)O[C]=CON=O + hydrogen atom ([H]) | 482.0 |
| C-O | CC([O])=O + [CH]=CON=O | 418.6 |
| C-H | [CH2]C(=O)OC=CON=O + hydrogen atom ([H]) | 411.1 |
| C-C | methyl radical ([CH3]) + O=[C]OC=CON=O | 400.7 |
| C-O | [CH]=COC(C)=O + [O]N=O | 300.0 |
| C-O | acetyl radical (C[C]=O) + [O]C=CON=O | 292.0 |
| N-O | CC(=O)OC=C[O] + [N]=O | 54.4 |

NCCOc1nnco1

| bond | radicals formed | bond dissociation enthalpy (kJ/mol) |
| --- | --- | --- |
| C-H | NCCOc1nn[c]o1 + hydrogen atom ([H]) | 505.2 |
| C-O | NCC[O] + [c]1nnco1 | 478.9 |
| N-H | [NH]CCOc1nnco1 + hydrogen atom ([H]) | 422.7 |
| C-H | NC[CH]Oc1nnco1 + hydrogen atom ([H]) | 416.5 |
| C-H | N[CH]COc1nnco1 + hydrogen atom ([H]) | 380.0 |
| C-N | amino radical ([NH2]) + [CH2]COc1nnco1 | 364.8 |
| C-C | [CH2]N + [CH2]Oc1nnco1 | 354.2 |
| C-O | [CH2]CN + [O]c1nnco1 | 276.5 |

N#CCC(=N)N

| bond | radicals formed | bond dissociation enthalpy (kJ/mol) |
| --- | --- | --- |
| C-C | [C]#N + [CH2]C(=N)N | 470.0 |
| N-H | N#CCC([NH])=N + hydrogen atom ([H]) | 421.4 |
| C-N | N#CC[C]=N + amino radical ([NH2]) | 413.9 |
| N-H | [N]=C(N)CC#N + hydrogen atom ([H]) | 405.5 |
| C-H | N#C[CH]C(=N)N + hydrogen atom ([H]) | 367.5 |
| C-C | [CH2]C#N + N=[C]N | 341.0 |

C=CCC(N)=O

| bond | radicals formed | bond dissociation enthalpy (kJ/mol) |
| --- | --- | --- |
| N-H | C=CCC([NH])=O + hydrogen atom ([H]) | 470.3 |
| C-H | [CH]=CCC(N)=O + hydrogen atom ([H]) | 463.7 |
| C-H | C=[C]CC(N)=O + hydrogen atom ([H]) | 448.3 |
| C-N | C=CC[C]=O + amino radical ([NH2]) | 410.5 |
| C-C | vinyl radical ([CH]=C) + [CH2]C(N)=O | 403.3 |
| C-H | C=C[CH]C(N)=O + hydrogen atom ([H]) | 341.2 |
| C-C | allyl radical ([CH2]C=C) + N[C]=O | 300.6 |